Bond lengths and angles (calculated, isolated molecules, atoms numbered as in the SMILES, hydrogens last)

**C#C[C@@H]1CC[C@H](NS(=O)(=O)c2nnno2)[C@H]1C=C**

| bond | length (Å) |
| --- | --- |
| C1#C2 | 1.206 |
| C2-C3 | 1.457 |
| C3-C4 | 1.547 |
| C4-C5 | 1.546 |
| C5-C6 | 1.529 |
| C6-N7 | 1.468 |
| N7-S8 | 1.599 |
| S8=O9 | 1.417 |
| S8=O10 | 1.418 |
| S8-C11 | 1.791 |
| C11:N12 | 1.295 |
| N12:N13 | 1.385 |
| N13:N14 | 1.243 |
| N14:O15 | 1.436 |
| C6-C16 | 1.529 |
| C16-C17 | 1.490 |
| C17=C18 | 1.333 |
| C16-C3 | 1.538 |
| O15:C11 | 1.316 |
| C1-H19 | 1.062 |
| C3-H20 | 1.094 |
| C4-H21 | 1.087 |
| C4-H22 | 1.088 |
| C5-H23 | 1.086 |
| C5-H24 | 1.089 |
| C6-H25 | 1.095 |
| N7-H26 | 1.015 |
| C16-H27 | 1.095 |
| C17-H28 | 1.086 |
| C18-H29 | 1.082 |
| C18-H30 | 1.080 |

| angle | value (degrees) |
| --- | --- |
| C1-C2-C3 | 178.7 |
| C2-C3-C4 | 114.1 |
| C2-C3-C16 | 113.5 |
| C4-C3-C16 | 103.6 |
| C3-C4-C5 | 105.9 |
| C4-C5-C6 | 104.7 |
| C5-C6-N7 | 114.9 |
| C5-C6-C16 | 104.2 |
| N7-C6-C16 | 109.0 |
| C6-N7-S8 | 121.6 |
| N7-S8-O9 | 108.7 |
| N7-S8-O10 | 109.1 |
| N7-S8-C11 | 104.2 |
| O9-S8-O10 | 123.4 |

**CC(C)(C)[C@@H]1CCC(=O)[C@H](C(C)(C)C)C1**

| bond | length (Å) |
| --- | --- |
| C1-C2 | 1.529 |
| C2-C3 | 1.531 |
| C2-C4 | 1.531 |
| C2-C5 | 1.550 |
| C5-C6 | 1.529 |
| C6-C7 | 1.531 |
| C7-C8 | 1.511 |
| C8=O9 | 1.213 |
| C8-C10 | 1.521 |
| C10-C11 | 1.544 |
| C11-C12 | 1.531 |
| C11-C13 | 1.529 |
| C11-C14 | 1.532 |
| C10-C15 | 1.543 |
| C15-C5 | 1.532 |
| C1-H16 | 1.090 |
| C1-H17 | 1.091 |
| C1-H18 | 1.090 |
| C3-H19 | 1.089 |
| C3-H20 | 1.091 |
| C3-H21 | 1.092 |
| C4-H22 | 1.092 |
| C4-H23 | 1.089 |
| C4-H24 | 1.090 |
| C5-H25 | 1.099 |
| C6-H26 | 1.089 |
| C6-H27 | 1.093 |
| C7-H28 | 1.088 |
| C7-H29 | 1.094 |
| C10-H30 | 1.099 |
| C12-H31 | 1.086 |
| C12-H32 | 1.092 |
| C12-H33 | 1.091 |
| C13-H34 | 1.091 |
| C13-H35 | 1.091 |
| C13-H36 | 1.087 |
| C14-H37 | 1.089 |
| C14-H38 | 1.092 |
| C14-H39 | 1.091 |
| C15-H40 | 1.087 |
| C15-H41 | 1.093 |

| angle | value (degrees) |
| --- | --- |
| C1-C2-C3 | 108.8 |
| C1-C2-C4 | 108.8 |
| C1-C2-C5 | 112.3 |
| C3-C2-C4 | 107.5 |
| C3-C2-C5 | 109.7 |
| C4-C2-C5 | 109.6 |
| C2-C5-C6 | 113.9 |
| C2-C5-C15 | 113.5 |
| C6-C5-C15 | 108.9 |
| C5-C6-C7 | 111.1 |
| C6-C7-C8 | 110.2 |
| C7-C8-O9 | 121.5 |
| C7-C8-C10 | 113.7 |
| O9-C8-C10 | 124.7 |

**C=CC(=O)OCc1ccc(Cl)cc1**

| bond | length (Å) |
| --- | --- |
| C1=C2 | 1.332 |
| C2-C3 | 1.480 |
| C3=O4 | 1.207 |
| C3-O5 | 1.346 |
| O5-C6 | 1.444 |
| C6-C7 | 1.500 |
| C7:C8 | 1.394 |
| C8:C9 | 1.389 |
| C9:C10 | 1.388 |
| C10-Cl11 | 1.731 |
| C10:C12 | 1.388 |
| C12:C13 | 1.390 |
| C13:C7 | 1.394 |
| C1-H14 | 1.079 |
| C1-H15 | 1.081 |
| C2-H16 | 1.080 |
| C6-H17 | 1.086 |
| C6-H18 | 1.087 |
| C8-H19 | 1.082 |
| C9-H20 | 1.080 |
| C12-H21 | 1.080 |
| C13-H22 | 1.081 |

| angle | value (degrees) |
| --- | --- |
| C1-C2-C3 | 120.2 |
| C2-C3-O4 | 125.4 |
| C2-C3-O5 | 110.6 |
| O4-C3-O5 | 124.0 |
| C3-O5-C6 | 115.5 |
| O5-C6-C7 | 111.4 |
| C6-C7-C8 | 119.9 |
| C6-C7-C13 | 121.0 |
| C8-C7-C13 | 119.1 |
| C7-C8-C9 | 121.0 |
| C8-C9-C10 | 118.9 |
| C9-C10-Cl11 | 119.3 |
| C9-C10-C12 | 121.3 |
| Cl11-C10-C12 | 119.5 |

**C=CCCO/C=C\Cc1ccccc1**

| bond | length (Å) |
| --- | --- |
| C1=C2 | 1.332 |
| C2-C3 | 1.497 |
| C3-C4 | 1.516 |
| C4-O5 | 1.422 |
| O5-C6 | 1.363 |
| C6=C7 | 1.333 |
| C7-C8 | 1.500 |
| C8-C9 | 1.512 |
| C9:C10 | 1.392 |
| C10:C11 | 1.393 |
| C11:C12 | 1.389 |
| C12:C13 | 1.393 |
| C13:C14 | 1.389 |
| C14:C9 | 1.397 |
| C1-H15 | 1.083 |
| C1-H16 | 1.080 |
| C2-H17 | 1.083 |
| C3-H18 | 1.092 |
| C3-H19 | 1.091 |
| C4-H20 | 1.093 |
| C4-H21 | 1.094 |
| C6-H22 | 1.084 |
| C7-H23 | 1.081 |
| C8-H24 | 1.091 |
| C8-H25 | 1.091 |
| C10-H26 | 1.083 |
| C11-H27 | 1.081 |
| C12-H28 | 1.081 |
| C13-H29 | 1.081 |
| C14-H30 | 1.083 |

| angle | value (degrees) |
| --- | --- |
| C1-C2-C3 | 124.0 |
| C2-C3-C4 | 112.4 |
| C3-C4-O5 | 108.0 |
| C4-O5-C6 | 114.3 |
| O5-C6-C7 | 121.9 |
| C6-C7-C8 | 124.0 |
| C7-C8-C9 | 112.7 |
| C8-C9-C10 | 121.2 |
| C8-C9-C14 | 120.1 |
| C10-C9-C14 | 118.7 |
| C9-C10-C11 | 120.8 |
| C10-C11-C12 | 120.1 |
| C11-C12-C13 | 119.5 |
| C12-C13-C14 | 120.2 |